**Calculated conformers (isolated molecules, atoms numbered as in the SMILES, hydrogens last, ±0.4 kJ/mol)**

**Cc1cc2ccccc2n1[P@](C)C[C@H](C)c1nn[nH]n1**

conformer: shape | energy above the lowest (kJ/mol)
- 1: C9-N10-P11-C12 53°; N10-P11-C13-C14 -69°; P11-C13-C14-C15 -160°; C13-C14-C16-N17 70° | 0.0
- 2: C9-N10-P11-C12 -135°; N10-P11-C13-C14 -73°; P11-C13-C14-C15 -167°; C13-C14-C16-N17 60° | 3.1
- 3: C9-N10-P11-C12 56°; N10-P11-C13-C14 -77°; P11-C13-C14-C15 71°; C13-C14-C16-N17 114° | 7.2
- 4: C9-N10-P11-C12 58°; N10-P11-C13-C14 -57°; P11-C13-C14-C15 -65°; C13-C14-C16-N17 36° | 9.2
- 5: C9-N10-P11-C12 51°; N10-P11-C13-C14 -177°; P11-C13-C14-C15 -180°; C13-C14-C16-N17 55° | 12.3

**Cc1cc2ccccc2n1[P@](C)C[C@@H](C)c1nn[nH]n1**

- 1: C9-N10-P11-C12 54°; N10-P11-C13-C14 -65°; P11-C13-C14-C15 176°; C13-C14-C16-N17 -56° | 0.0
- 2: C9-N10-P11-C12 54°; N10-P11-C13-C14 -65°; P11-C13-C14-C15 176°; C13-C14-C16-N17 123° | 0.9
- 3: C9-N10-P11-C12 57°; N10-P11-C13-C14 -76°; P11-C13-C14-C15 76°; C13-C14-C16-N17 -50° | 6.8
- 4: C9-N10-P11-C12 52°; N10-P11-C13-C14 173°; P11-C13-C14-C15 162°; C13-C14-C16-N17 -46° | 7.2
- 5: C9-N10-P11-C12 58°; N10-P11-C13-C14 -77°; P11-C13-C14-C15 75°; C13-C14-C16-N17 122° | 7.5

**C#CN[C@]1(C=C)CCOC1**

- 1: C2-N3-C4-C5 70°; N3-C4-C5-C6 -123° | 0.0
- 2: C2-N3-C4-C5 -71°; N3-C4-C5-C6 3° | 1.0
- 3: C2-N3-C4-C5 176°; N3-C4-C5-C6 -12° | 1.6
- 4: C2-N3-C4-C5 177°; N3-C4-C5-C6 139° | 3.3
- 5: C2-N3-C4-C5 66°; N3-C4-C5-C6 126° | 4.0

**ON[C@H]1CCCC[C@H](CC[C@H]2CN[C@H](OC(F)(F)F)C2)O1**

- 1: H22-O1-N2-C3 -124°; O1-N2-C3-C4 67°; C7-C8-C9-C10 63°; C8-C9-C10-C11 58°; C9-C10-C11-C12 158° | 0.0
- 2: H22-O1-N2-C3 47°; O1-N2-C3-C4 -177°; C7-C8-C9-C10 -58°; C8-C9-C10-C11 -173°; C9-C10-C11-C12 178°; hydrogen bond O1-H···O21 2.08 Å | 2.9
- 3: H22-O1-N2-C3 111°; O1-N2-C3-C4 156°; C7-C8-C9-C10 -61°; C8-C9-C10-C11 -180°; C9-C10-C11-C12 177° | 6.6
- 4: H22-O1-N2-C3 111°; O1-N2-C3-C4 157°; C7-C8-C9-C10 -68°; C8-C9-C10-C11 77°; C9-C10-C11-C12 60° | 11.0
- 5: H22-O1-N2-C3 124°; O1-N2-C3-C4 53°; C7-C8-C9-C10 -58°; C8-C9-C10-C11 -173°; C9-C10-C11-C12 68° | 18.2

**ON[C@H]1CCCC[C@H](CC[C@H]2CN[C@@H](OC(F)(F)F)C2)O1**

- 1: H22-O1-N2-C3 128°; O1-N2-C3-C4 -65°; C7-C8-C9-C10 175°; C8-C9-C10-C11 134°; C9-C10-C11-C12 176° | 0.0
- 2: H22-O1-N2-C3 125°; O1-N2-C3-C4 -68°; C7-C8-C9-C10 174°; C8-C9-C10-C11 -73°; C9-C10-C11-C12 173° | 4.8
- 3: H22-O1-N2-C3 -128°; O1-N2-C3-C4 -40°; C7-C8-C9-C10 180°; C8-C9-C10-C11 -87°; C9-C10-C11-C12 81° | 28.6
- 4: H22-O1-N2-C3 111°; O1-N2-C3-C4 156°; C7-C8-C9-C10 -178°; C8-C9-C10-C11 -176°; C9-C10-C11-C12 -53° | 29.9
- 5: H22-O1-N2-C3 -127°; O1-N2-C3-C4 177°; C7-C8-C9-C10 61°; C8-C9-C10-C11 174°; C9-C10-C11-C12 63° | 30.8

**ON[C@H]1CCCC[C@H](CC[C@@H]2CN[C@H](OC(F)(F)F)C2)O1**

- 1: H22-O1-N2-C3 -126°; O1-N2-C3-C4 81°; C7-C8-C9-C10 59°; C8-C9-C10-C11 175°; C9-C10-C11-C12 174° | 0.0
- 2: H22-O1-N2-C3 111°; O1-N2-C3-C4 160°; C7-C8-C9-C10 81°; C8-C9-C10-C11 -178°; C9-C10-C11-C12 -61° | 1.7
- 3: H22-O1-N2-C3 -106°; O1-N2-C3-C4 -48°; C7-C8-C9-C10 177°; C8-C9-C10-C11 179°; C9-C10-C11-C12 -179° | 3.0
- 4: H22-O1-N2-C3 -108°; O1-N2-C3-C4 -47°; C7-C8-C9-C10 176°; C8-C9-C10-C11 177°; C9-C10-C11-C12 -65° | 6.6
- 5: H22-O1-N2-C3 -48°; O1-N2-C3-C4 -71°; C7-C8-C9-C10 79°; C8-C9-C10-C11 73°; C9-C10-C11-C12 -175°; hydrogen bond O1-H···O21 2.14 Å | 7.6